## Computed bonds broken and formed (isolated molecules, 298.15 K, bond dissociation enthalpies in kcal/mol, ±0.8 kcal/mol)

COC(=O)C(OC1CCCC1(NN)C(=O)O)c1cnc(C)cn1 + F → O=C(O)F + COC(=O)C(OC1CCCC1NN)c1cnc(C)cn1; broken C-C in COC(=O)C(OC1CCCC1(NN)C(=O)O)c1cnc(C)cn1 88.5, F-H in F 136.3; formed C-F in O=C(O)F 121.6, C-H in COC(=O)C(OC1CCCC1NN)c1cnc(C)cn1 90.3; ΔH 224.8 - 211.9 = 12.9 kcal/mol